Geometry of N#C[C@@](O)(S)CC1CC1, C6H9NOS, computed (isolated molecules, Å, at the energy minimum)

Rotational constants (GHz): 2.201, 0.933, 0.804

18
C6H9NOS
H 0.662 -0.135 2.705
C 0.157 -0.933 2.181
O 0.354 -0.565 -2.147
H 2.185 1.575 -2.049
H 0.131 -1.772 0.140
C 0.083 -0.840 0.683
C -1.271 0.947 -1.306
C 0.742 0.326 0.000
H 0.099 -0.379 -3.056
H -1.513 0.405 1.589
H 0.278 -1.912 2.619
C -1.149 -0.608 1.512
C 0.167 0.601 -1.387
H -1.919 -1.364 1.496
H 1.809 0.140 -0.140
S 0.944 2.062 -2.173
N -2.393 1.225 -1.269
H 0.634 1.228 0.603